## Conformers of CC(C)(C)[C@H]1CCC[C@H](C(=O)O)O1, computed (gas phase, atoms numbered as in the SMILES, hydrogens last, from a machine-learned potential, ±0.4 kJ/mol)

conformer: shape | energy above the lowest (kJ/mol)
1: C1-C2-C5-C6 -62°; C8-C9-C10-O11 28°; C9-C10-O12-H31 5°; C2 on C5 equatorial; C10 on C9 axial; hydrogen bond O12-H···O13 2.02 Å | 0.0
2: C1-C2-C5-C6 60°; C8-C9-C10-O11 -126°; C9-C10-O12-H31 177°; C2 on C5 equatorial; C10 on C9 axial | 3.3
3: C1-C2-C5-C6 -62°; C8-C9-C10-O11 24°; C9-C10-O12-H31 -177°; C2 on C5 equatorial; C10 on C9 axial | 3.9
4: C1-C2-C5-C6 -64°; C8-C9-C10-O11 45°; C9-C10-O12-H31 1°; hydrogen bond O12-H···O13 1.95 Å | 14.2
5: C1-C2-C5-C6 174°; C8-C9-C10-O11 -111°; C9-C10-O12-H31 -178° | 16.5